## Reaction energies, computed (gas phase, 298.15 K, ±0.7 kcal/mol)

| reaction | type | ΔH (kcal/mol) | Gibbs energy of reaction (kcal/mol) |
| --- | --- | --- | --- |
| C1CCC2OCNC2C1 + ClCl (chlorine) ⇌ ClC1CCCC2OCNC12 + Cl (hydrogen chloride) | chlorination of a saturated carbon | -29.5 | -28.8 |
| C1CCC2OCNC2C1 + ClCl (chlorine) ⇌ ClC1CCC2OCNC2C1 + Cl (hydrogen chloride) | chlorination of a saturated carbon | -31.8 | -31.3 |
| CC(=O)Oc1nc(CN)co1 + ClCl (chlorine) ⇌ CC(=O)Oc1nc(C(N)Cl)co1 + Cl (hydrogen chloride) | chlorination of a saturated carbon | -33.0 | -32.0 |
| CC(=O)Oc1nc(CN)co1 + C (methane) ⇌ CC (ethane) + NCc1coc(OC=O)n1 | exchange of groups with methane | 10.9 | 10.2 |
| CC(=O)Oc1nc(CN)co1 + C (methane) ⇌ CC(=O)Oc1nc(C)co1 + CN (methylamine) | exchange of groups with methane | 4.1 | 2.1 |
| CC(=O)Oc1nc(CN)co1 + O[N+](=O)[O-] (nitric acid) ⇌ CC(=O)Oc1nc(CN)c([N+](=O)[O-])o1 + O (water) | nitration of the aromatic ring with nitric acid | -23.0 | -21.7 |
| CC(C)N1CCC(C(=O)O)CC1=O + CN (methylamine) ⇌ CNC(=O)C1CCN(C(C)C)C(=O)C1 + O (water) | condensation of the acid with methylamine | -7.7 | -6.4 |
| CC(C)N1CCC(C(=O)O)CC1=O ⇌ CC(C)N1CCCCC1=O + O=C=O (carbon dioxide) | loss of carbon dioxide | -6.0 | -16.8 |
| CC(C)N1CCC(C(=O)O)CC1=O + C (methane) ⇌ CC (ethane) + CCN1CCC(C(=O)O)CC1=O | exchange of groups with methane | 3.8 | 2.6 |
| CC(C)N1CCC(C(=O)O)CC1=O + C (methane) ⇌ CC1CCN(C(C)C)C(=O)C1 + O=CO (formic acid) | exchange of groups with methane | 7.8 | 5.9 |
| C=CC1CC(c2ccccc2)CO1 + [H][H] (hydrogen) ⇌ CCC1CC(c2ccccc2)CO1 | hydrogenation of the C=C bond | -31.2 | -22.5 |
| C=CC1CC(c2ccccc2)CO1 + Cl (hydrogen chloride) ⇌ CC(Cl)C1CC(c2ccccc2)CO1 | addition of hydrogen chloride to the C=C bond | -18.9 | -8.2 |
| C=CC1CC(c2ccccc2)CO1 + C=CC=C (1,3-butadiene) ⇌ C1=CCC(C2CC(c3ccccc3)CO2)CC1 | Diels-Alder reaction with 1,3-butadiene | -40.9 | -25.7 |
| C=CC1CC(c2ccccc2)CO1 + ClCl (chlorine) ⇌ C=CC1OCC(c2ccccc2)C1Cl + Cl (hydrogen chloride) | chlorination of a saturated carbon | -29.7 | -29.5 |